Enthalpies of homolysis (computed, gas phase, 298.15 K, some bonds left out, machine-learned potential, ±0.02 eV)

**C=C(C)C(O)(O)CBr**

{"bond": "C-H", "radicals_formed": "[CH]=C(C)C(O)(O)CBr + hydrogen atom ([H])", "enthalpy_of_homolysis_ev": 4.873}
{"bond": "O-H", "radicals_formed": "C=C(C)C([O])(O)CBr + hydrogen atom ([H])", "enthalpy_of_homolysis_ev": 4.742}
{"bond": "C-C", "radicals_formed": "C=[C]C(O)(O)CBr + methyl radical ([CH3])", "enthalpy_of_homolysis_ev": 4.433}
{"bond": "C-H", "radicals_formed": "C=C(C)C(O)(O)[CH]Br + hydrogen atom ([H])", "enthalpy_of_homolysis_ev": 4.391}
{"bond": "C-H", "radicals_formed": "[CH2]C(=C)C(O)(O)CBr + hydrogen atom ([H])", "enthalpy_of_homolysis_ev": 3.842}
{"bond": "C-O", "radicals_formed": "C=C(C)[C](O)CBr + hydroxyl radical ([OH])", "enthalpy_of_homolysis_ev": 3.712}
{"bond": "C-C", "radicals_formed": "C=C(C)[C](O)O + [CH2]Br", "enthalpy_of_homolysis_ev": 3.287}
{"bond": "C-Br", "radicals_formed": "[CH2]C(O)(O)C(=C)C + bromine atom ([Br])", "enthalpy_of_homolysis_ev": 3.132}

**C=C(C)CC(O)(O)CF**

{"bond": "C-F", "radicals_formed": "[CH2]C(O)(O)CC(=C)C + fluorine atom ([F])", "enthalpy_of_homolysis_ev": 4.897}
{"bond": "C-H", "radicals_formed": "[CH]=C(C)CC(O)(O)CF + hydrogen atom ([H])", "enthalpy_of_homolysis_ev": 4.869}
{"bond": "O-H", "radicals_formed": "C=C(C)CC([O])(O)CF + hydrogen atom ([H])", "enthalpy_of_homolysis_ev": 4.665}
{"bond": "C-H", "radicals_formed": "C=C(C)CC(O)(O)[CH]F + hydrogen atom ([H])", "enthalpy_of_homolysis_ev": 4.388}
{"bond": "C-C", "radicals_formed": "C=[C]C + [CH2]C(O)(O)CF", "enthalpy_of_homolysis_ev": 4.366}
{"bond": "C-C", "radicals_formed": "C=[C]CC(O)(O)CF + methyl radical ([CH3])", "enthalpy_of_homolysis_ev": 4.356}
{"bond": "C-O", "radicals_formed": "C=C(C)C[C](O)CF + hydroxyl radical ([OH])", "enthalpy_of_homolysis_ev": 4.320}
{"bond": "C-H", "radicals_formed": "C=C(C)[CH]C(O)(O)CF + hydrogen atom ([H])", "enthalpy_of_homolysis_ev": 3.903}
{"bond": "C-C", "radicals_formed": "C=C(C)C[C](O)O + [CH2]F", "enthalpy_of_homolysis_ev": 3.865}
{"bond": "C-H", "radicals_formed": "[CH2]C(=C)CC(O)(O)CF + hydrogen atom ([H])", "enthalpy_of_homolysis_ev": 3.857}
{"bond": "C-C", "radicals_formed": "[CH2]C(=C)C + O[C](O)CF", "enthalpy_of_homolysis_ev": 3.303}

**C=CC(C)(O)O**

{"bond": "C-H", "radicals_formed": "[CH]=CC(C)(O)O + hydrogen atom ([H])", "enthalpy_of_homolysis_ev": 4.835}
{"bond": "C-H", "radicals_formed": "C=[C]C(C)(O)O + hydrogen atom ([H])", "enthalpy_of_homolysis_ev": 4.800}
{"bond": "O-H", "radicals_formed": "C=CC(C)([O])O + hydrogen atom ([H])", "enthalpy_of_homolysis_ev": 4.633}
{"bond": "C-H", "radicals_formed": "[CH2]C(O)(O)C=C + hydrogen atom ([H])", "enthalpy_of_homolysis_ev": 4.476}
{"bond": "C-C", "radicals_formed": "vinyl radical ([CH]=C) + C[C](O)O", "enthalpy_of_homolysis_ev": 4.252}
{"bond": "C-O", "radicals_formed": "C=C[C](C)O + hydroxyl radical ([OH])", "enthalpy_of_homolysis_ev": 3.625}
{"bond": "C-C", "radicals_formed": "C=C[C](O)O + methyl radical ([CH3])", "enthalpy_of_homolysis_ev": 3.242}

**C=CC(O)(O)CCF**

{"bond": "C-F", "radicals_formed": "[CH2]CC(O)(O)C=C + fluorine atom ([F])", "enthalpy_of_homolysis_ev": 4.927}
{"bond": "C-H", "radicals_formed": "[CH]=CC(O)(O)CCF + hydrogen atom ([H])", "enthalpy_of_homolysis_ev": 4.861}
{"bond": "C-H", "radicals_formed": "C=[C]C(O)(O)CCF + hydrogen atom ([H])", "enthalpy_of_homolysis_ev": 4.809}
{"bond": "O-H", "radicals_formed": "C=CC([O])(O)CCF + hydrogen atom ([H])", "enthalpy_of_homolysis_ev": 4.728}
{"bond": "C-H", "radicals_formed": "C=CC(O)(O)[CH]CF + hydrogen atom ([H])", "enthalpy_of_homolysis_ev": 4.437}
{"bond": "C-H", "radicals_formed": "C=CC(O)(O)C[CH]F + hydrogen atom ([H])", "enthalpy_of_homolysis_ev": 4.348}
{"bond": "C-C", "radicals_formed": "vinyl radical ([CH]=C) + O[C](O)CCF", "enthalpy_of_homolysis_ev": 4.231}
{"bond": "C-C", "radicals_formed": "[CH2]C(O)(O)C=C + [CH2]F", "enthalpy_of_homolysis_ev": 4.100}
{"bond": "C-O", "radicals_formed": "C=C[C](O)CCF + hydroxyl radical ([OH])", "enthalpy_of_homolysis_ev": 3.692}
{"bond": "C-C", "radicals_formed": "C=C[C](O)O + [CH2]CF", "enthalpy_of_homolysis_ev": 3.305}

**C=CC(O)(O)CCl**

{"bond": "C-H", "radicals_formed": "[CH]=CC(O)(O)CCl + hydrogen atom ([H])", "enthalpy_of_homolysis_ev": 4.855}
{"bond": "C-H", "radicals_formed": "C=[C]C(O)(O)CCl + hydrogen atom ([H])", "enthalpy_of_homolysis_ev": 4.813}
{"bond": "O-H", "radicals_formed": "C=CC([O])(O)CCl + hydrogen atom ([H])", "enthalpy_of_homolysis_ev": 4.740}
{"bond": "C-H", "radicals_formed": "C=CC(O)(O)[CH]Cl + hydrogen atom ([H])", "enthalpy_of_homolysis_ev": 4.363}
{"bond": "C-C", "radicals_formed": "vinyl radical ([CH]=C) + O[C](O)CCl", "enthalpy_of_homolysis_ev": 4.195}
{"bond": "C-Cl", "radicals_formed": "[CH2]C(O)(O)C=C + chlorine atom ([Cl])", "enthalpy_of_homolysis_ev": 3.722}
{"bond": "C-O", "radicals_formed": "C=C[C](O)CCl + hydroxyl radical ([OH])", "enthalpy_of_homolysis_ev": 3.662}
{"bond": "C-C", "radicals_formed": "C=C[C](O)O + [CH2]Cl", "enthalpy_of_homolysis_ev": 3.163}

**CC#CC(O)(O)CSC**

{"bond": "C-C", "radicals_formed": "methyl radical ([CH3]) + [C]#CC(O)(O)CSC", "enthalpy_of_homolysis_ev": 5.487}
{"bond": "C-C", "radicals_formed": "[C]#CC + CSC[C](O)O", "enthalpy_of_homolysis_ev": 5.112}
{"bond": "O-H", "radicals_formed": "CC#CC([O])(O)CSC + hydrogen atom ([H])", "enthalpy_of_homolysis_ev": 4.734}
{"bond": "C-H", "radicals_formed": "CC#CC(O)(O)[CH]SC + hydrogen atom ([H])", "enthalpy_of_homolysis_ev": 4.193}
{"bond": "C-H", "radicals_formed": "[CH2]SCC(O)(O)C#CC + hydrogen atom ([H])", "enthalpy_of_homolysis_ev": 4.130}
{"bond": "C-H", "radicals_formed": "[CH2]C#CC(O)(O)CSC + hydrogen atom ([H])", "enthalpy_of_homolysis_ev": 3.964}
{"bond": "C-O", "radicals_formed": "CC#C[C](O)CSC + hydroxyl radical ([OH])", "enthalpy_of_homolysis_ev": 3.819}
{"bond": "C-S", "radicals_formed": "[CH2]C(O)(O)C#CC + C[S]", "enthalpy_of_homolysis_ev": 3.341}
{"bond": "C-C", "radicals_formed": "CC#C[C](O)O + [CH2]SC", "enthalpy_of_homolysis_ev": 3.246}
{"bond": "C-S", "radicals_formed": "CC#CC(O)(O)C[S] + methyl radical ([CH3])", "enthalpy_of_homolysis_ev": 3.224}

**CC(=O)C(C)(O)O**

{"bond": "C-H", "radicals_formed": "[CH2]C(O)(O)C(C)=O + hydrogen atom ([H])", "enthalpy_of_homolysis_ev": 4.462}
{"bond": "C-H", "radicals_formed": "[CH2]C(=O)C(C)(O)O + hydrogen atom ([H])", "enthalpy_of_homolysis_ev": 4.169}
{"bond": "C-C", "radicals_formed": "methyl radical ([CH3]) + CC(O)(O)[C]=O", "enthalpy_of_homolysis_ev": 3.817}
{"bond": "C-O", "radicals_formed": "C[C](O)C(C)=O + hydroxyl radical ([OH])", "enthalpy_of_homolysis_ev": 3.567}
{"bond": "C-C", "radicals_formed": "acetyl radical (C[C]=O) + C[C](O)O", "enthalpy_of_homolysis_ev": 3.517}
{"bond": "C-C", "radicals_formed": "CC(=O)[C](O)O + methyl radical ([CH3])", "enthalpy_of_homolysis_ev": 3.119}

**CC(=O)C(O)(O)CBr**

{"bond": "C-H", "radicals_formed": "CC(=O)C(O)(O)[CH]Br + hydrogen atom ([H])", "enthalpy_of_homolysis_ev": 4.348}
{"bond": "C-H", "radicals_formed": "[CH2]C(=O)C(O)(O)CBr + hydrogen atom ([H])", "enthalpy_of_homolysis_ev": 4.197}
{"bond": "C-C", "radicals_formed": "methyl radical ([CH3]) + O=[C]C(O)(O)CBr", "enthalpy_of_homolysis_ev": 3.872}
{"bond": "C-O", "radicals_formed": "CC(=O)[C](O)CBr + hydroxyl radical ([OH])", "enthalpy_of_homolysis_ev": 3.570}
{"bond": "C-Br", "radicals_formed": "[CH2]C(O)(O)C(C)=O + bromine atom ([Br])", "enthalpy_of_homolysis_ev": 3.080}
{"bond": "C-C", "radicals_formed": "CC(=O)[C](O)O + [CH2]Br", "enthalpy_of_homolysis_ev": 3.059}